# Calculated geometry (gas phase, Å, at the energy minimum)

21
C6H11NO3
C 0.4375 -1.1926 -1.7908
H 1.0720 -1.3193 -2.6538
O -2.1344 2.0081 0.8824
C 1.0936 -0.7826 -0.5052
H 1.2720 -2.9727 -0.7350
N 0.3895 0.1463 0.3329
C 0.5569 -2.1693 -0.6561
H 0.4088 2.2427 0.3947
C -0.0124 1.4443 -0.2179
H 0.8536 -1.1257 3.0537
H -1.7043 2.4486 -1.0395
H 0.4298 1.4998 -1.2104
O 0.9818 -1.1216 2.0987
H -1.6182 1.6241 1.6042
O -0.1855 0.7646 2.4485
H -1.9645 0.7278 -0.7354
C -1.5168 1.6421 -0.3286
H -0.5426 -0.7896 -1.9946
H 2.1702 -0.6676 -0.5161
C 0.3536 -0.0077 1.6731
H -0.3406 -2.3997 -0.1046

Structure: O=C(O)N(CCO)C1CC1

18
C4H10NO2P
H 1.0206 1.9707 1.2073
N 0.4186 -2.4414 1.1418
H -0.4344 -2.1652 -1.0339
H 0.6234 2.4842 -0.4355
H 1.2992 0.1295 -1.4112
H -0.5506 0.0748 1.0158
C 0.2381 1.9737 0.4494
H -1.6996 -0.4110 -1.1571
H -1.0018 1.0598 -1.8410
P 0.8915 -2.0465 -0.5811
O 0.9896 -1.8352 2.0392
C -0.1967 0.5547 0.1003
O -0.3845 -3.3489 1.3051
H 1.8801 -0.0664 0.2285
H -0.6026 2.5527 0.8302
C 1.0135 -0.2293 -0.4157
C -1.3319 0.5849 -0.9148
H -2.1724 1.1590 -0.5273

Structure: CC(C)C[P@@H][N+](=O)[O-]

21
C6H11NO2S
C 2.1330 -1.4001 -0.2697
H 0.6392 -0.1453 1.4689
H -0.2206 1.6245 0.0613
H 3.6537 -1.9979 -1.1465
H -1.1674 1.0886 -2.1304
H 0.5102 -1.0521 -2.5470
H -1.2987 2.3474 2.3076
N 0.9574 -0.7913 -0.4990
O 2.8446 -1.5514 -1.4172
H -1.3776 0.6667 2.8977
H -2.8266 1.6815 2.9041
C -0.7709 0.6833 -0.0121
C -0.8767 0.2681 -1.4794
H -1.6168 -0.5282 -1.5745
O 2.5353 -1.7784 0.8104
S -2.3978 0.9078 0.7172
H -0.5769 -1.2847 0.8703
C -1.9114 1.4500 2.3650
H 1.1871 0.5233 -2.1303
C 0.0630 -0.4427 0.5960
C 0.5177 -0.2692 -1.7922

Structure: CS[C@@H]1CCN(C(=O)O)C1

15
C4H10Si
C -0.2093 1.9705 -0.3626
H -0.8443 -1.7900 2.0321
H -0.2610 2.1824 -1.4318
H 2.3335 -0.9362 0.2129
C -0.8762 -1.6416 0.9518
H 1.1147 -1.4020 -1.7877
C -0.0296 0.4953 -0.1066
C -0.9282 -0.1839 0.6198
H 2.2690 0.6865 -1.5514
H -1.7852 0.3570 1.0170
H -0.0063 -2.1360 0.5214
Si 1.4797 -0.3346 -0.8326
H -1.7672 -2.1530 0.5852
H -1.1222 2.3415 0.1036
H 0.6325 2.5439 0.0289

Structure: C/C=C(/C)[SiH3]

22
C7H12O3
H -1.4992 -2.8992 -2.5678
H 1.1947 -0.4127 -2.1285
C 0.0800 0.6713 -0.6529
C 0.5295 1.6959 3.3188
O 0.1386 -0.4206 0.2555
H 1.8829 0.3992 2.1738
H -0.8876 1.1745 -0.5645
H -0.1260 -2.6178 -1.4570
H 0.1928 0.9048 -2.7718
H -0.5020 1.7668 3.6417
O 0.7818 2.2004 2.0066
C -0.5963 -2.3222 -2.3954
C 0.8716 0.7877 2.2271
H -0.2848 -0.9933 2.1299
H 1.2784 1.9458 4.0581
C -0.1833 -0.0578 1.5798
C 0.2339 0.0941 -2.0445
H -1.1385 0.4783 1.6122
C -0.9168 -0.8564 -2.3278
H 0.1253 -2.5069 -3.1923
O -2.0425 -0.4290 -2.4614
H 0.8675 1.3969 -0.4396

Structure: CC(=O)CCOC[C@@H]1CO1

31
C13H15NOSi
O 1.1472 -1.0437 1.5427
H 1.5327 -4.0724 2.2999
N -3.4686 2.3379 -6.1440
C -0.6879 0.5684 -1.8748
C 1.5930 -1.3641 2.8540
H 1.0084 1.4688 -2.8514
H -2.5575 -0.2488 -1.2153
H 1.6059 -0.4696 4.8599
C -2.7824 0.7626 -3.0858
C 0.0208 0.0831 -0.6861
C -0.7667 1.7382 -3.9953
H -0.5065 -0.6373 -0.0735
H 1.7959 1.2112 -0.8573
C -0.0546 1.2810 -2.9007
C -2.1379 1.4831 -4.0908
C -2.8756 1.9546 -5.2257
H -3.8408 0.5617 -3.1648
C 1.1358 -0.3790 3.8867
Si 0.9014 -3.0938 3.2043
C 1.9196 -0.0305 0.9332
C -2.0569 0.3100 -1.9944
H -0.1103 1.2091 4.4759
H 2.9095 -0.4264 0.6719
C 0.1921 0.5399 3.6845
H -0.2901 0.6390 2.7215
H 2.6904 -1.4239 2.8742
H -0.2702 2.2851 -4.7835
H -0.5556 -3.0619 2.9901
H 2.0751 0.7992 1.6322
H 1.1965 -3.4542 4.6055
C 1.2372 0.4729 -0.2934

Structure: C=C[C@@H]([SiH3])OC/C=C/c1ccc(C#N)cc1